# Bond strengths (calculated, gas phase, 298.15 K, ±0.5 kcal/mol)

## CC(=O)c1cnc2nccnc2n1

bond,radicals formed,bond dissociation enthalpy (kcal/mol)
C-C,methyl radical ([CH3]) + O=[C]c1cnc2nccnc2n1,89.6
C-C,acetyl radical (C[C]=O) + [c]1cnc2nccnc2n1,92.1
C-H,[CH2]C(=O)c1cnc2nccnc2n1 + hydrogen atom ([H]),95.4
C-H,CC(=O)c1[c]nc2nccnc2n1 + hydrogen atom ([H]),108.2
C-H,CC(=O)c1cnc2n[c]cnc2n1 + hydrogen atom ([H]),106.7
C-H,CC(=O)c1cnc2nc[c]nc2n1 + hydrogen atom ([H]),106.8

## CC(=O)c1cncnc1N(CC1CSCS1)C(F)F

bond,radicals formed,bond dissociation enthalpy (kcal/mol)
C-C,methyl radical ([CH3]) + O=[C]c1cncnc1N(CC1CSCS1)C(F)F,80.5
C-C,acetyl radical (C[C]=O) + FC(F)N(CC1CSCS1)c1[c]cncn1,89.4
C-N,CC(=O)c1[c]ncnc1 + FC(F)[N]CC1CSCS1,95.0
C-N,CC(=O)c1cncnc1[N]C(F)F + [CH2]C1CSCS1,79.7
C-C,[CH2]N(c1ncncc1C(C)=O)C(F)F + [CH]1CSCS1,75.0
C-N,CC(=O)c1cncnc1[N]CC1CSCS1 + F[CH]F,84.3
C-F,CC(=O)c1cncnc1N([CH]F)CC1CSCS1 + fluorine atom ([F]),117.1
C-H,[CH2]C(=O)c1cncnc1N(CC1CSCS1)C(F)F + hydrogen atom ([H]),95.2
C-H,CC(=O)c1[c]ncnc1N(CC1CSCS1)C(F)F + hydrogen atom ([H]),105.8
C-H,CC(=O)c1cn[c]nc1N(CC1CSCS1)C(F)F + hydrogen atom ([H]),109.1
C-H,CC(=O)c1cncnc1N([CH]C1CSCS1)C(F)F + hydrogen atom ([H]),92.2
C-H,CC(=O)c1cncnc1N(C[C]1CSCS1)C(F)F + hydrogen atom ([H]),90.7
C-H,CC(=O)c1cncnc1N(CC1[CH]SCS1)C(F)F + hydrogen atom ([H]),88.9
C-H,CC(=O)c1cncnc1N(CC1CS[CH]S1)C(F)F + hydrogen atom ([H]),86.4
C-H,CC(=O)c1cncnc1N(CC1CSCS1)[C](F)F + hydrogen atom ([H]),101.4

## CC(=O)c1cncnn1

bond,radicals formed,bond dissociation enthalpy (kcal/mol)
C-C,methyl radical ([CH3]) + O=[C]c1cncnn1,90.0
C-C,acetyl radical (C[C]=O) + [c]1cncnn1,94.2
C-H,[CH2]C(=O)c1cncnn1 + hydrogen atom ([H]),95.5
C-H,CC(=O)c1[c]ncnn1 + hydrogen atom ([H]),107.5
C-H,CC(=O)c1cn[c]nn1 + hydrogen atom ([H]),110.7

## CC(=O)c1cnn(C(N)=O)n1

bond,radicals formed,bond dissociation enthalpy (kcal/mol)
C-C,methyl radical ([CH3]) + NC(=O)n1ncc([C]=O)n1,89.2
C-C,acetyl radical (C[C]=O) + NC(=O)n1n[c]cn1,105.0
C-N,CC(=O)C1=N[N]N=C1 + N[C]=O,99.5
C-N,CC(=O)c1cnn([C]=O)n1 + amino radical ([NH2]),106.5
C-H,[CH2]C(=O)c1cnn(C(N)=O)n1 + hydrogen atom ([H]),95.8
C-H,CC(=O)c1[c]nn(C(N)=O)n1 + hydrogen atom ([H]),120.7
N-H,CC(=O)c1cnn(C([NH])=O)n1 + hydrogen atom ([H]),116.5